Electron affinities of radicals, calculated (isolated molecules, 298.15 K, from a machine-learned potential, ±2 kJ/mol):

radical: anion, electron affinity (kJ/mol)
[NH]C(=O)c1ccc(C(F)(F)F)cc1: [NH-]C(=O)c1ccc(C(F)(F)F)cc1, 327
[NH]C(=O)c1ccc(Cl)cc1: [NH-]C(=O)c1ccc(Cl)cc1, 313
[NH]C(=O)c1ccc(S)cc1: [NH-]C(=O)c1ccc(S)cc1, 304
NC(=O)c1ccc([S])cc1: NC(=O)c1ccc([S-])cc1, 266